Enthalpies of isomers, calculated (isolated molecules, 298.15 K)

C5H9ClO (±0.17 kcal/mol)

{"isomer": "CC(C)[C@@H]1O[C@H]1Cl", "delta_h_relative_to_the_lowest_isomer_listed_kcal_per_mol": 0.0}
{"isomer": "CC(C)[C@@H]1O[C@@H]1Cl", "delta_h_relative_to_the_lowest_isomer_listed_kcal_per_mol": 0.1}

C10H18O2Si (±0.2 kcal/mol)

{"isomer": "C=C[C@@H](O/C=C/[Si](C)(C)C)C(C)=O", "delta_h_relative_to_the_lowest_isomer_listed_kcal_per_mol": 0.0}
{"isomer": "C=C[C@@H](O/C=C\\[Si](C)(C)C)C(C)=O", "delta_h_relative_to_the_lowest_isomer_listed_kcal_per_mol": 1.4}

C13H17ClN6S (±0.3 kcal/mol)

{"isomer": "CC(C)S[C@@H](C#N)N(CC#Cc1nn[nH]n1)[C@@H]1CC[C@H]1Cl", "delta_h_relative_to_the_lowest_isomer_listed_kcal_per_mol": 0.0}
{"isomer": "CC(C)S[C@@H](C#N)N(CC#Cc1nn[nH]n1)[C@H]1CC[C@@H]1Cl", "delta_h_relative_to_the_lowest_isomer_listed_kcal_per_mol": 1.0}
{"isomer": "CC(C)S[C@@H](C#N)N(CC#Cc1nn[nH]n1)[C@H]1CC[C@H]1Cl", "delta_h_relative_to_the_lowest_isomer_listed_kcal_per_mol": 1.9}
{"isomer": "CC(C)S[C@@H](C#N)N(CC#Cc1nn[nH]n1)[C@@H]1CC[C@@H]1Cl", "delta_h_relative_to_the_lowest_isomer_listed_kcal_per_mol": 2.6}

C10H11ClO2 (±0.6 kcal/mol)

{"isomer": "CC1(c2ccc(Cl)cc2)OCCO1", "delta_h_relative_to_the_lowest_isomer_listed_kcal_per_mol": 0.0}
{"isomer": "OCC[C@@H]1O[C@H]1c1ccc(Cl)cc1", "delta_h_relative_to_the_lowest_isomer_listed_kcal_per_mol": 18.2}
{"isomer": "C=C(CCl)CO/C=C\\c1ccco1", "delta_h_relative_to_the_lowest_isomer_listed_kcal_per_mol": 38.9}
{"isomer": "C=C[C@@H](Cl)OC/C=C/c1ccco1", "delta_h_relative_to_the_lowest_isomer_listed_kcal_per_mol": 39.4}
{"isomer": "C=C[C@@H](OC/C=C\\Cl)c1ccco1", "delta_h_relative_to_the_lowest_isomer_listed_kcal_per_mol": 48.7}

C19H25N3OSi (±1 kcal/mol)

{"isomer": "C[Si](C)(C)c1cnc(CN[C@@H](CO)C2CC2)c2cc(C#N)ccc12", "delta_h_relative_to_the_lowest_isomer_listed_kcal_per_mol": 0.0}
{"isomer": "COc1ccccc1NC1(/N=N/c2cccc([Si](C)(C)C)c2)CC1", "delta_h_relative_to_the_lowest_isomer_listed_kcal_per_mol": 29.0}

C9H17BO3 (±0.6 kcal/mol)

{"isomer": "CC(C)(C)[C@@H]1CC[C@@H](B(O)O)C1=O", "delta_h_relative_to_the_lowest_isomer_listed_kcal_per_mol": 0.0}
{"isomer": "OB(O)[C@@H]1CCC[C@@H]2CCCO[C@H]21", "delta_h_relative_to_the_lowest_isomer_listed_kcal_per_mol": 4.5}
{"isomer": "OB(O)[C@@]12CCC[C@@H](O)[C@H]1CCC2", "delta_h_relative_to_the_lowest_isomer_listed_kcal_per_mol": 6.8}
{"isomer": "C=C[C@@H](O/C=C\\B(O)O)C(C)(C)C", "delta_h_relative_to_the_lowest_isomer_listed_kcal_per_mol": 35.9}
{"isomer": "C=C(CO/C=C\\B(O)O)C(C)(C)C", "delta_h_relative_to_the_lowest_isomer_listed_kcal_per_mol": 38.6}
{"isomer": "C=C(CO/C=C/C(C)(C)C)B(O)O", "delta_h_relative_to_the_lowest_isomer_listed_kcal_per_mol": 40.7}
{"isomer": "C=C[C@@H](OC/C=C\\B(O)O)C(C)C", "delta_h_relative_to_the_lowest_isomer_listed_kcal_per_mol": 44.8}
{"isomer": "C=C[C@@H](COC)C[C@@H](C=C)B(O)O", "delta_h_relative_to_the_lowest_isomer_listed_kcal_per_mol": 52.3}